Calculated electron affinities of radicals (gas phase, 298.15 K, ±2 kJ/mol)

{"radical": "O=C1OC(F)C[C]1CO", "anion": "O=C1OC(F)C[C-]1CO", "electron_affinity_kj_per_mol": 224.3}
{"radical": "[O]CC1CC(F)OC1=O", "anion": "O=C1OC(F)CC1C[O-]", "electron_affinity_kj_per_mol": 248.9}
{"radical": "O=C1OC(F)C[C]1Cc1ccccc1", "anion": "O=C1OC(F)C[C-]1Cc1ccccc1", "electron_affinity_kj_per_mol": 204.8}